# Conformers, computed (isolated molecules, atoms numbered as in the SMILES, hydrogens last, machine-learned potential, ±0.4 kJ/mol)

## C1C[C@@H]2C[C@H]3OCOC[C@H]3N[C@@H]2O1

| conformer | shape | relative energy (kJ/mol) |
| --- | --- | --- |
| 1 | C2 on C3 equatorial; O6 on C5 axial; C9 on C10 equatorial; O13 on C12 axial; C4 on C5 equatorial; N11 on C10 axial | 0.00 |
| 2 | differs in other angles | 16.68 |
| 3 | differs in other angles | 26.05 |
| 4 | differs in other angles | 29.10 |

## C1OC[C@@H]2N[C@@H]3OCC[C@H]3C[C@@H]2O1

| conformer | shape | relative energy (kJ/mol) |
| --- | --- | --- |
| 1 | N5 on C4 axial; C11 on C12 equatorial; C3 on C4 equatorial; O7 on C6 equatorial; C9 on C10 equatorial; O13 on C12 axial | 0.00 |
| 2 | N5 on C4 axial; C11 on C12 equatorial; C3 on C4 equatorial; O7 on C6 equatorial; C9 on C10 equatorial; O13 on C12 axial | 12.57 |
| 3 | differs in other angles | 25.01 |
| 4 | differs in other angles | 32.46 |

## C1OC[C@@H]2OCSC[C@H]2O1

| conformer | shape | relative energy (kJ/mol) |
| --- | --- | --- |
| 1 | O5 on C4 equatorial; C8 on C9 equatorial; C3 on C4 equatorial; O10 on C9 equatorial | 0.00 |
| 2 | differs in other angles | 25.20 |

## C1S[C@@H]2SC[C@@]23N[C@@H]3S1

| conformer | shape | relative energy (kJ/mol) |
| --- | --- | --- |
| 1 | differs in other angles | 0.00 |
| 2 | differs in other angles | 25.41 |

## C1S[C@@H]2SC[C@]23N[C@@H]3S1

| conformer | shape | relative energy (kJ/mol) |
| --- | --- | --- |
| 1 | differs in other angles | 0.00 |
| 2 | differs in other angles | 11.63 |

## C=C(B(O)O)[C@@H](C(=O)O)[Si@@](C)(CCl)c1nc(C(C)=O)ncc1N

| conformer | shape | relative energy (kJ/mol) |
| --- | --- | --- |
| 1 | C1-C2-B3-O4 -17°; C2-B3-O4-H26 -171°; C2-B3-O5-H27 163°; C1-C2-C6-C7 -4°; C2-C6-C7-O8 68°; hydrogen bond O4-H···O19 2.28 Å; hydrogen bond N23-H···O8 2.04 Å | 0.00 |
| 2 | C1-C2-B3-O4 -164°; C2-B3-O4-H26 -178°; C2-B3-O5-H27 4°; C1-C2-C6-C7 -41°; C2-C6-C7-O8 68°; hydrogen bond O9-H···O19 1.95 Å | 9.17 |
| 3 | C1-C2-B3-O4 148°; C2-B3-O4-H26 157°; C2-B3-O5-H27 180°; C1-C2-C6-C7 -40°; C2-C6-C7-O8 48°; hydrogen bond O4-H···O19 1.99 Å | 11.66 |
| 4 | C1-C2-B3-O4 20°; C2-B3-O4-H26 6°; C2-B3-O5-H27 7°; C1-C2-C6-C7 -52°; C2-C6-C7-O8 49°; hydrogen bond O5-H···N15 2.16 Å | 12.49 |
| 5 | C1-C2-B3-O4 -18°; C2-B3-O4-H26 -5°; C2-B3-O5-H27 -177°; C1-C2-C6-C7 -56°; C2-C6-C7-O8 32° | 27.11 |